Enthalpies of isomers, computed (isolated molecules, 298.15 K)

C12H11F (±0.2 kcal/mol):

isomer: enthalpy above the lowest of these (kcal/mol)
CC#C[C@H]1C[C@@H]1c1ccc(F)cc1: 0.0
CC#C[C@H]1C[C@H]1c1ccc(F)cc1: 0.0

C13H24N2OS (±0.3 kcal/mol):

CC(C)[C@]1(C)CN[C@H](/C=N/[C@@H]2CCCS2)OC1: 0.0
CC(C)[C@]1(C)CN[C@@H](/C=N/[C@@H]2CCCS2)OC1: 1.5
CC(C)[C@]1(C)CN[C@H](/C=N\[C@@H]2CCCS2)OC1: 2.8

C14H12N4OS (±0.9 kcal/mol):

O/N=C\Nc1cccc(Cc2cc3sncc3cn2)c1: 3.7
C#Cc1ccnc(NC(=O)[C@H]2Cc3scnc3CN2)c1: 0.0

C13H12O (±0.2 kcal/mol):

C1=C[C@H]2[C@@H](C=C1)[C@@H]2Oc1ccccc1: 0.0
C1=C[C@H]2[C@@H](C=C1)[C@H]2Oc1ccccc1: 1.0

C7H11FO3 (±0.5 kcal/mol):

CC(=O)O[C@H]1CCC[C@@H](F)O1: 0.0
O=C(OCCF)OCC1CC1: 30.8
O=C(CF)CCC(=O)CCO: 20.0
CO[C@H]1C[C@@H](C(=O)O)C[C@@H]1F: 8.3
O=C(OCF)OCC1CCC1: 25.3
COC(=O)[C@H]1CCC[C@H](F)O1: 9.6
C=C(C)COC(=O)OCCF: 22.6
COC(=O)[C@H]1CC[C@H](F)OC1: 7.7
COC(=O)C[C@]1(F)CC[C@@H]1O: 21.3

C5H11P (±0.3 kcal/mol):

C[P@H]C1CCC1: 13.4
C[P@H]CC1CC1: 14.7
C=C(C)[P@H]CC: 7.0
C/C=C/P(C)C: 0.0
C=CCC[P@H]C: 9.0
C=C[P@H]CCC: 10.0
PCC1CCC1: 15.3

C14H21NO3 (±0.3 kcal/mol):

CCO[C@H]1[C@H]2[C@H](CO[C@@H]2Cc2ccon2)C[C@H]1C: 0.0
CCO[C@H]1[C@H]2[C@@H](CO[C@H]2Cc2ccon2)C[C@H]1C: 12.2
CCO[C@H]1[C@H]2[C@H](CO[C@H]2Cc2ccon2)C[C@H]1C: 1.7
CCO[C@H]1[C@H]2[C@H](CO[C@H]2Cc2ccon2)C[C@@H]1C: 3.0

C6H5N3O4 (±0.6 kcal/mol):

O=C(O)N(c1ccncc1)[N+](=O)[O-]: 22.8
N#CC[C@H]1C(=O)NC(=O)[C@@H]1[N+](=O)[O-]: 0.0
NC(=O)c1cccnc1O[N+](=O)[O-]: 28.6